Computed positions (Å) and forces (eV/Å, ±0.009), a distorted molecule. Atoms in the order of the SMILES, hydrogens last

C=C(C)C=C=CCCF

Energy above the relaxed shape: 0.69 eV

20
positions, forces
C 1.07 -3.28 0.43 -0.31 0.12 -0.50
C 0.41 -2.08 0.16 3.30 -3.46 1.43
C -0.89 -1.84 0.71 -0.79 2.23 -0.16
C 1.14 -1.07 -0.54 1.83 -1.98 -0.61
C 0.69 0.07 -0.89 -1.60 2.59 -0.43
C 0.13 1.22 -1.15 0.72 -0.28 0.24
C 0.33 2.42 -0.28 -2.72 -0.22 -0.05
C -1.04 2.92 0.25 -0.33 -0.32 0.69
F -1.82 3.32 -0.84 0.18 -0.12 0.50
H 0.56 -4.15 0.98 0.72 1.50 -0.77
H 2.12 -3.50 0.05 -1.62 0.45 0.52
H -0.93 -0.94 1.36 0.16 -0.52 -0.25
H -1.51 -1.60 -0.13 -0.95 0.14 -0.35
H -1.27 -2.67 1.23 -0.58 -1.20 0.75
H 2.13 -1.32 -0.96 -0.28 -0.19 0.45
H -0.41 1.32 -2.07 -0.34 0.20 -0.33
H 0.78 3.18 -0.84 0.56 1.20 -0.63
H 0.91 2.21 0.56 1.12 -0.52 1.23
H -1.62 2.11 0.82 0.87 0.96 -0.99
H -0.95 3.79 0.95 0.06 -0.57 -0.75

Bond to hydrogen, length, relaxed length, force on H away from its neighbour:
C1–H10 1.15 1.08 -1.82
C1–H11 1.14 1.08 -1.76
C3–H12 1.11 1.09 -0.57
C3–H13 1.07 1.10 0.86
C3–H14 1.05 1.08 1.53
C4–H15 1.10 1.09 -0.38
C6–H16 1.07 1.09 0.47
C7–H17 1.05 1.09 1.45
C7–H18 1.04 1.09 1.72
C8–H19 1.15 1.09 -1.61
C8–H20 1.12 1.09 -0.91